## Tautomeric equilibria, computed (gas phase, 298.15 K, from a machine-learned potential, ±0.018 eV)

| tautomer A | tautomer B | ΔH (A to B) (eV) | ΔG (A to B) (eV) |
| --- | --- | --- | --- |
| CCC(Br)C=CO | CCC(Br)CC=O | -0.345 | -0.339 |
| CCC(C)C=CO | CCC(C)CC=O | -0.356 | -0.348 |
| CCC(C=CO)C(=N)O | CCC(CC=O)C(N)=O | -0.918 | -0.949 |
| CCC(C=CO)=C(N)O | CCC(CC=O)C(N)=O | -1.220 | -1.206 |
| CCC(CC=O)C(=N)O | CCC(CC=O)C(N)=O | -0.582 | -0.602 |
| CCC(C=CO)C(N)=O | CCC(CC=O)C(N)=O | -0.286 | -0.296 |
| CCC(C=CO)Cc1ccc(Cl)cc1 | CCC(CC=O)Cc1ccc(Cl)cc1 | -0.333 | -0.346 |
| CCC(C=CO)S(C)=O | CCC(CC=O)S(C)=O | -0.124 | -0.143 |
| CCC(C=CO)c1ccco1 | CCC(CC=O)c1ccco1 | -0.374 | -0.407 |
| CCC([SiH3])C=CO | CCC([SiH3])CC=O | -0.310 | -0.310 |
| CCCC(C=CO)OC(F)(F)F | CCCC(CC=O)OC(F)(F)F | -0.377 | -0.391 |
| CN(C)C(C=CO)CC#N | CN(C)C(CC#N)CC=O | -0.169 | -0.237 |
| CN(C)C(C=CO)C=[N+]([O-])O | CN(C)C(CC=O)C[N+](=O)[O-] | -0.915 | -0.918 |
| CN(C)C(C=[N+]([O-])O)CC=O | CN(C)C(CC=O)C[N+](=O)[O-] | -0.506 | -0.510 |
| CN(C)C(C=CO)C[N+](=O)[O-] | CN(C)C(CC=O)C[N+](=O)[O-] | -0.137 | -0.187 |
| CN(C)CC(C=CO)c1ccccc1 | CN(C)CC(CC=O)c1ccccc1 | -0.447 | -0.442 |
| CN(C)CC(O)C=CO | CN(C)CC(O)CC=O | -0.286 | -0.322 |